Calculated conformers (isolated molecules, atoms numbered as in the SMILES, hydrogens last, machine-learned potential, ±0.1 kcal/mol)

CP(C)CSSCC#N:

conformer	shape	ΔE (kcal/mol)
1	C1-P2-C4-S5 -57°; P2-C4-S5-S6 161°; C4-S5-S6-C7 -93°; S5-S6-C7-C8 59°	0.00
2	C1-P2-C4-S5 -170°; P2-C4-S5-S6 -72°; C4-S5-S6-C7 86°; S5-S6-C7-C8 48°	0.26
3	C1-P2-C4-S5 -81°; P2-C4-S5-S6 165°; C4-S5-S6-C7 -92°; S5-S6-C7-C8 63°	0.37
4	C1-P2-C4-S5 -53°; P2-C4-S5-S6 -92°; C4-S5-S6-C7 -93°; S5-S6-C7-C8 65°	0.76
5	C1-P2-C4-S5 176°; P2-C4-S5-S6 170°; C4-S5-S6-C7 90°; S5-S6-C7-C8 -65°	1.00

CP(C)CSSCC(N)=O:

conformer	shape	ΔE (kcal/mol)
1	C1-P2-C4-S5 55°; P2-C4-S5-S6 -173°; C4-S5-S6-C7 82°; S5-S6-C7-C8 60°; S6-C7-C8-N9 37°	0.00
2	C1-P2-C4-S5 73°; P2-C4-S5-S6 76°; C4-S5-S6-C7 -93°; S5-S6-C7-C8 138°; S6-C7-C8-N9 -93°	0.13
3	C1-P2-C4-S5 -47°; P2-C4-S5-S6 -156°; C4-S5-S6-C7 86°; S5-S6-C7-C8 -71°; S6-C7-C8-N9 -54°	0.22
4	C1-P2-C4-S5 -178°; P2-C4-S5-S6 -154°; C4-S5-S6-C7 79°; S5-S6-C7-C8 54°; S6-C7-C8-N9 47°	0.29
5	C1-P2-C4-S5 -174°; P2-C4-S5-S6 -71°; C4-S5-S6-C7 -86°; S5-S6-C7-C8 -63°; S6-C7-C8-N9 -32°	0.77

CP(C)CSSCCc1ccccc1:

conformer	shape	ΔE (kcal/mol)
1	C1-P2-C4-S5 -71°; P2-C4-S5-S6 -78°; C4-S5-S6-C7 87°; S5-S6-C7-C8 59°; S6-C7-C8-C9 -176°	0.00
2	C1-P2-C4-S5 -172°; P2-C4-S5-S6 -76°; C4-S5-S6-C7 89°; S5-S6-C7-C8 56°; S6-C7-C8-C9 61°	0.54
3	C1-P2-C4-S5 78°; P2-C4-S5-S6 -164°; C4-S5-S6-C7 82°; S5-S6-C7-C8 67°; S6-C7-C8-C9 -174°	1.17
4	C1-P2-C4-S5 176°; P2-C4-S5-S6 -179°; C4-S5-S6-C7 -84°; S5-S6-C7-C8 -66°; S6-C7-C8-C9 178°	1.41
5	C1-P2-C4-S5 179°; P2-C4-S5-S6 -168°; C4-S5-S6-C7 95°; S5-S6-C7-C8 -64°; S6-C7-C8-C9 -178°	1.42

CP(C)CSSCS(C)(=O)=O:

conformer	shape	ΔE (kcal/mol)
1	C1-P2-C4-S5 76°; P2-C4-S5-S6 42°; C4-S5-S6-C7 84°; S5-S6-C7-S8 -89°; S6-C7-S8-C9 -51°	0.00
2	C1-P2-C4-S5 -58°; P2-C4-S5-S6 161°; C4-S5-S6-C7 -96°; S5-S6-C7-S8 85°; S6-C7-S8-C9 58°	0.38
3	C1-P2-C4-S5 83°; P2-C4-S5-S6 -168°; C4-S5-S6-C7 -92°; S5-S6-C7-S8 92°; S6-C7-S8-C9 59°	1.61
4	C1-P2-C4-S5 -175°; P2-C4-S5-S6 -80°; C4-S5-S6-C7 88°; S5-S6-C7-S8 93°; S6-C7-S8-C9 -60°	1.85